**Acidities, computed (isolated molecules, 298.15 K, from a machine-learned potential, ±3 kJ/mol)**

CN(C)c1ccc2ccc(C(N)=O)cc2n1:

ion formed: atom | deprotonation enthalpy (kJ/mol)
CN(C)c1ccc2ccc(C([NH-])=O)cc2n1: N | 1481.2

CN(C)c1ccc2ccc(CN)cc2n1:

CN(C)c1ccc2ccc(C[NH-])cc2n1: N | 1622.6